## Heats of reaction, calculated (gas phase, 298.15 K, ±0.6 kcal/mol)

reaction: ΔH (kcal/mol) | ΔG (kcal/mol)
CC1CO1 + COCSSC → COCSSCC1CO1 + C: -3.2 | -0.7
ClCOCSSCC1CO1 + Cl → COCSSCC1CO1 + ClCl: 31.4 | 30.6
COCS + O=CCS → COCSSCC=O + [H][H]: 3.4 | 7.5
CC=O + COCSSC → COCSSCC=O + C: -3.1 | -0.6